Conformers of CNc1ccc(C)c(CC[C@@H]2CCC[C@@H](CN)[C@H]2O)c1N (calculated, gas phase, atoms numbered as in the SMILES, hydrogens last, machine-learned potential, ±0.1 kcal/mol):

conformer: shape | energy above the lowest (kcal/mol)
- 1: C1-N2-C3-C4 8°; C6-C8-C9-C10 94°; C8-C9-C10-C11 169°; C9-C10-C11-C12 69°; C14-C15-C16-N17 -165°; hydrogen bond O19-H···N17 1.86 Å; hydrogen bond N21-H···O19 2.13 Å | 0.00
- 2: C1-N2-C3-C4 100°; C6-C8-C9-C10 79°; C8-C9-C10-C11 56°; C9-C10-C11-C12 -152°; C14-C15-C16-N17 -165°; hydrogen bond O19-H···N17 1.87 Å; hydrogen bond N21-H···O19 2.01 Å | 1.86
- 3: C1-N2-C3-C4 9°; C6-C8-C9-C10 91°; C8-C9-C10-C11 -180°; C9-C10-C11-C12 -61°; C14-C15-C16-N17 65°; hydrogen bond O19-H···N17 1.99 Å | 1.86
- 4: C1-N2-C3-C4 8°; C6-C8-C9-C10 105°; C8-C9-C10-C11 -62°; C9-C10-C11-C12 -156°; C14-C15-C16-N17 52°; C10 on C11 axial; C16 on C15 equatorial; O19 on C18 axial; hydrogen bond N17-H···O19 2.21 Å | 2.33
- 5: C1-N2-C3-C4 -8°; C6-C8-C9-C10 -96°; C8-C9-C10-C11 -177°; C9-C10-C11-C12 -64°; C14-C15-C16-N17 -163°; hydrogen bond O19-H···N17 1.89 Å | 2.93